Computed conformers (isolated molecules, atoms numbered as in the SMILES, hydrogens last, machine-learned potential, ±0.004 eV)

**C1C[C@H]2CCSCC[C@@H]2[C@@H]2CCSC[C@@H]2C1**

conformer	shape	ΔE (eV)
1	C9 on C10 axial; C16 on C15 equatorial	0.000
2	C9 on C10 equatorial; C16 on C15 axial	0.012
3	differs in other angles	0.135
4	differs in other angles	0.186
5	differs in other angles	0.201

**C#C[C@]1([P@](C)CCN)CN[C@H]1CNc1ccc(COC)nc1**

conformer	shape	ΔE (eV)
1	C2-C3-P4-C5 58°; C3-P4-C6-C7 -66°; P4-C6-C7-N8 -171°; C6-C7-N8-H31 -62°; N10-C11-C12-N13 44°	0.000
2	C2-C3-P4-C5 50°; C3-P4-C6-C7 -172°; P4-C6-C7-N8 66°; C6-C7-N8-H31 61°; N10-C11-C12-N13 -58°	0.079
3	C2-C3-P4-C5 -55°; C3-P4-C6-C7 -168°; P4-C6-C7-N8 179°; C6-C7-N8-H31 -64°; N10-C11-C12-N13 47°	0.105
4	C2-C3-P4-C5 55°; C3-P4-C6-C7 -64°; P4-C6-C7-N8 -173°; C6-C7-N8-H31 59°; N10-C11-C12-N13 -59°	0.131
5	C2-C3-P4-C5 52°; C3-P4-C6-C7 -72°; P4-C6-C7-N8 -173°; C6-C7-N8-H31 -65°; N10-C11-C12-N13 -66°	0.146

**C#C[C@]1([P@](C)CCN)CN[C@@H]1CNc1ccc(COC)nc1**

conformer	shape	ΔE (eV)
1	C2-C3-P4-C5 178°; C3-P4-C6-C7 -80°; P4-C6-C7-N8 -169°; C6-C7-N8-H31 -54°; N10-C11-C12-N13 -174°	0.000
2	C2-C3-P4-C5 57°; C3-P4-C6-C7 -71°; P4-C6-C7-N8 -64°; C6-C7-N8-H31 58°; N10-C11-C12-N13 62°	0.008
3	C2-C3-P4-C5 52°; C3-P4-C6-C7 -175°; P4-C6-C7-N8 65°; C6-C7-N8-H31 62°; N10-C11-C12-N13 62°	0.018
4	C2-C3-P4-C5 52°; C3-P4-C6-C7 -170°; P4-C6-C7-N8 69°; C6-C7-N8-H31 -63°; N10-C11-C12-N13 -49°	0.091
5	C2-C3-P4-C5 52°; C3-P4-C6-C7 -177°; P4-C6-C7-N8 -177°; C6-C7-N8-H31 -63°; N10-C11-C12-N13 65°	0.118

**C#C[C@]1([P@@](C)CCN)CN[C@@H]1CNc1ccc(COC)nc1**

conformer	shape	ΔE (eV)
1	C2-C3-P4-C5 -51°; C3-P4-C6-C7 165°; P4-C6-C7-N8 61°; C6-C7-N8-H31 68°; N10-C11-C12-N13 -175°	0.000
2	C2-C3-P4-C5 -48°; C3-P4-C6-C7 97°; P4-C6-C7-N8 170°; C6-C7-N8-H31 66°; N10-C11-C12-N13 -173°	0.023
3	C2-C3-P4-C5 -58°; C3-P4-C6-C7 59°; P4-C6-C7-N8 48°; C6-C7-N8-H31 62°; N10-C11-C12-N13 -179°	0.052
4	C2-C3-P4-C5 -50°; C3-P4-C6-C7 166°; P4-C6-C7-N8 61°; C6-C7-N8-H31 68°; N10-C11-C12-N13 -179°	0.146
5	C2-C3-P4-C5 -58°; C3-P4-C6-C7 67°; P4-C6-C7-N8 172°; C6-C7-N8-H31 64°; N10-C11-C12-N13 -49°	0.172

**N#CC(=N)C[SiH3]**

conformer	shape	ΔE (eV)
1	C2-C3-C5-Si6 -78°	0.000
2	C2-C3-C5-Si6 78°	0.060

**OCCC[C@H](Cl)CCl**

conformer	shape	ΔE (eV)
1	H9-O1-C2-C3 178°; O1-C2-C3-C4 -62°; C2-C3-C4-C5 -176°; C3-C4-C5-Cl6 -65°; C4-C5-C7-Cl8 -67°	0.000
2	H9-O1-C2-C3 67°; O1-C2-C3-C4 60°; C2-C3-C4-C5 -177°; C3-C4-C5-Cl6 -65°; C4-C5-C7-Cl8 -68°	0.003